Conformers of COc1cc(CNc2ncsn2)ccc1Sc1ccccc1, computed (isolated molecules, atoms numbered as in the SMILES, hydrogens last, machine-learned potential, ±0.1 kcal/mol)

conformer: shape, energy above the lowest (kcal/mol)
- 1: C1-O2-C3-C4 0°; C4-C5-C6-N7 -88°; C5-C6-N7-C8 76°; C6-N7-C8-N9 -164°; C14-C15-S16-C17 119°, 0.00
- 2: C1-O2-C3-C4 0°; C4-C5-C6-N7 -61°; C5-C6-N7-C8 177°; C6-N7-C8-N9 167°; C14-C15-S16-C17 -2°, 0.66
- 3: C1-O2-C3-C4 1°; C4-C5-C6-N7 51°; C5-C6-N7-C8 -172°; C6-N7-C8-N9 -167°; C14-C15-S16-C17 -120°, 0.72
- 4: C1-O2-C3-C4 -4°; C4-C5-C6-N7 80°; C5-C6-N7-C8 73°; C6-N7-C8-N9 -162°; C14-C15-S16-C17 120°, 0.86
- 5: C1-O2-C3-C4 -2°; C4-C5-C6-N7 -86°; C5-C6-N7-C8 170°; C6-N7-C8-N9 -167°; C14-C15-S16-C17 122°, 1.45